Calculated positions (Å) and forces (kcal/mol/Å, ±0.2), distorted molecules. Atoms in the order of the SMILES, hydrogens last

COc1ccc(C/N=C\OC(C)=O)cc1:

Energy above the relaxed shape: 22.3 kcal/mol

28
positions, forces
C 4.037 1.504 1.738 28.1 -70.6 16.9
O 3.380 1.319 0.500 8.7 -1.1 12.1
C 2.338 0.445 0.481 -2.8 -1.5 -0.3
C 1.710 0.277 -0.753 0.5 0.3 0.1
C 0.635 -0.589 -0.869 -0.4 -0.3 0.2
C 0.167 -1.311 0.231 0.7 0.3 0.0
C -1.015 -2.237 0.111 -0.6 -0.2 -0.6
N -2.160 -1.744 0.885 -0.2 0.7 -0.2
C -2.842 -0.807 0.400 0.4 -0.8 0.1
O -2.561 -0.254 -0.838 0.1 -0.2 0.1
C -3.291 0.842 -1.223 1.0 -0.5 -0.8
C -2.816 1.322 -2.558 -0.3 0.3 0.2
O -4.166 1.321 -0.564 -1.1 0.6 0.7
C 0.807 -1.137 1.452 0.6 0.4 -0.7
C 1.886 -0.265 1.589 -0.4 -0.6 1.1
H 4.610 0.292 2.201 -39.8 85.9 -31.4
H 4.824 2.228 1.556 3.7 -5.5 0.6
H 3.353 1.893 2.494 1.8 -7.6 2.2
H 2.079 0.833 -1.603 0.0 0.0 -0.1
H 0.149 -0.710 -1.828 0.0 0.1 -0.1
H -1.277 -2.358 -0.942 0.1 0.0 0.2
H -0.765 -3.218 0.511 0.1 0.1 0.1
H -3.688 -0.367 0.908 -0.1 0.1 0.1
H -2.968 0.540 -3.299 0.0 -0.1 -0.1
H -3.365 2.214 -2.836 0.1 -0.1 -0.1
H -1.749 1.529 -2.508 0.1 0.1 0.0
H 0.460 -1.686 2.317 -0.2 0.1 0.2
H 2.359 -0.157 2.553 0.0 0.2 -0.5

N#CCC(=O)/C=C(/O)C(F)F:

Energy above the relaxed shape: 19.8 kcal/mol

16
positions, forces
N -2.571 -2.369 1.359 -142.1 -49.0 -33.2
C -1.533 -2.057 1.587 155.4 67.4 39.3
C -0.199 -1.474 1.918 -36.1 2.7 -17.9
C 0.406 -0.632 0.783 -113.1 7.7 10.1
O 1.553 -0.580 0.607 103.9 -4.7 -10.1
C -0.584 0.183 0.024 61.5 -13.4 18.5
C -0.160 1.003 -0.915 17.3 13.5 -85.5
O -1.059 1.769 -1.616 9.3 -1.8 7.6
C 1.319 1.068 -1.524 -78.7 0.0 25.3
F 1.199 1.536 -2.762 -2.3 2.5 -40.2
F 1.887 2.032 -0.850 40.5 22.6 28.7
H -0.291 -0.816 2.780 -2.3 -2.0 2.3
H 0.417 -2.289 2.146 29.2 -20.9 10.0
H -1.546 0.238 0.346 -60.9 -1.5 15.6
H -0.719 2.129 -2.463 4.9 -12.2 24.0
H 1.833 0.138 -1.541 13.5 -10.9 5.5